# Bond dissociation enthalpy by substituent (calculated, gas phase, 298.15 K, ±2 kJ/mol)

{"substituent": "bromo", "molecule": "O=C1CCC(Br)O1", "product": "O=C1C[CH]C(Br)O1 + [H]", "bond_dissociation_enthalpy_kj_per_mol": 408}
{"substituent": "acetyl", "molecule": "CC(=O)C1CCC(=O)O1", "product": "CC(=O)C1[CH]CC(=O)O1 + [H]", "bond_dissociation_enthalpy_kj_per_mol": 411}
{"substituent": "formyl", "molecule": "O=CC1CCC(=O)O1", "product": "O=CC1[CH]CC(=O)O1 + [H]", "bond_dissociation_enthalpy_kj_per_mol": 412}
{"substituent": "aminomethyl", "molecule": "NCC1CCC(=O)O1", "product": "NCC1[CH]CC(=O)O1 + [H]", "bond_dissociation_enthalpy_kj_per_mol": 414}
{"substituent": "fluoro", "molecule": "O=C1CCC(F)O1", "product": "O=C1C[CH]C(F)O1 + [H]", "bond_dissociation_enthalpy_kj_per_mol": 422}

{"substituent": "methoxy", "molecule": "C#CCOC(=O)c1cccc(OC)c1", "product": "C#CCOC(=O)c1c[c]cc(OC)c1 + [H]", "bond_dissociation_enthalpy_kj_per_mol": 473}
{"substituent": "vinyl", "molecule": "C#CCOC(=O)c1cccc(C=C)c1", "product": "C#CCOC(=O)c1c[c]cc(C=C)c1 + [H]", "bond_dissociation_enthalpy_kj_per_mol": 473}
{"substituent": "mercapto", "molecule": "C#CCOC(=O)c1cccc(S)c1", "product": "C#CCOC(=O)c1c[c]cc(S)c1 + [H]", "bond_dissociation_enthalpy_kj_per_mol": 473}
{"substituent": "acetyl", "molecule": "C#CCOC(=O)c1cccc(C(C)=O)c1", "product": "C#CCOC(=O)c1c[c]cc(C(C)=O)c1 + [H]", "bond_dissociation_enthalpy_kj_per_mol": 473}
{"substituent": "cyano", "molecule": "C#CCOC(=O)c1cccc(C#N)c1", "product": "C#CCOC(=O)c1c[c]cc(C#N)c1 + [H]", "bond_dissociation_enthalpy_kj_per_mol": 476}